**Conformers, computed (isolated molecules, atoms numbered as in the SMILES, hydrogens last, machine-learned potential, ±0.4 kJ/mol)**

**c1cncc(SCn2cccn2)c1**

| conformer | shape | energy above the lowest (kJ/mol) |
| --- | --- | --- |
| 1 | C4-C5-S6-C7 -103°; C5-S6-C7-N8 -64°; S6-C7-N8-C9 -65° | 0.00 |
| 2 | C4-C5-S6-C7 -96°; C5-S6-C7-N8 -63°; S6-C7-N8-C9 100° | 0.60 |
| 3 | C4-C5-S6-C7 -91°; C5-S6-C7-N8 66°; S6-C7-N8-C9 -92° | 2.46 |
| 4 | C4-C5-S6-C7 -85°; C5-S6-C7-N8 63°; S6-C7-N8-C9 -98° | 2.46 |
| 5 | C4-C5-S6-C7 148°; C5-S6-C7-N8 -52°; S6-C7-N8-C9 -51° | 3.74 |

**c1cncc(Sc2nnn[nH]2)c1**

| conformer | shape | energy above the lowest (kJ/mol) |
| --- | --- | --- |
| 1 | C4-C5-S6-C7 -128°; C5-S6-C7-N8 -60° | 0.00 |
| 2 | C4-C5-S6-C7 -133°; C5-S6-C7-N8 -70° | 0.00 |
| 3 | C4-C5-S6-C7 -122°; C5-S6-C7-N8 -45° | 0.15 |
| 4 | C4-C5-S6-C7 114°; C5-S6-C7-N8 14° | 0.18 |